Distorted molecules, computed positions (Å) and forces (eV/Å, ±0.009). Atoms in the order of the SMILES, hydrogens last

**CC[C@H](NC(C)=O)c1ccccc1**

Energy above the relaxed shape: 0.347 eV

28
positions, forces
C 0.742 1.563 2.273 -2.150 -0.227 0.605
C 0.208 1.706 0.849 0.120 -0.328 0.154
C 0.540 0.458 0.020 0.349 0.883 -1.246
N 0.177 0.682 -1.414 1.780 1.103 1.814
C 0.955 1.453 -2.213 -0.400 -0.718 -1.263
C 0.543 1.502 -3.689 0.651 -0.603 0.205
O 1.963 2.004 -1.841 0.518 0.475 0.566
C -0.135 -0.779 0.477 -1.530 0.165 0.279
C -1.547 -0.845 0.507 0.572 0.295 -0.120
C -2.173 -1.994 0.917 -0.655 -1.542 0.762
C -1.485 -3.146 1.358 2.565 1.886 -0.944
C -0.065 -3.077 1.309 -1.437 1.131 0.134
C 0.557 -1.874 0.916 1.799 -1.213 -0.255
H 0.470 2.443 2.876 0.260 -0.216 -0.258
H 0.228 0.699 2.773 0.691 0.601 -0.377
H 1.797 1.432 2.291 0.848 -0.171 0.027
H 0.678 2.559 0.377 0.073 0.129 -0.230
H -0.876 1.870 0.824 0.166 -0.035 0.157
H 1.629 0.328 0.032 -0.187 -0.036 0.057
H -0.559 0.181 -1.784 -1.581 -1.037 -0.855
H 0.538 2.533 -4.003 -0.060 0.311 -0.118
H 1.319 0.973 -4.289 -0.536 0.368 0.522
H -0.418 1.041 -3.880 -0.163 -0.016 -0.045
H -2.157 0.010 0.233 0.146 -0.051 -0.071
H -3.249 -2.063 0.962 -0.193 0.317 -0.136
H -1.945 -4.027 1.701 -0.740 -0.762 0.252
H 0.547 -3.880 1.641 0.280 -0.590 0.137
H 1.677 -1.833 0.852 -1.187 -0.114 0.246

**SC=C=CCl**

Energy above the relaxed shape: 0.266 eV

8
positions, forces
S -0.360 2.265 0.718 -1.732 0.457 0.421
C -0.968 0.648 0.410 4.077 -1.885 -1.008
C -0.150 -0.380 0.042 -3.677 4.258 1.402
C 0.556 -1.343 -0.355 2.268 -2.686 -0.439
Cl 0.877 -1.716 -2.039 -0.110 0.086 0.169
H 0.875 2.047 0.425 1.357 -0.406 -0.377
H -1.972 0.470 0.575 -1.868 -0.115 0.298
H 1.092 -2.015 0.332 -0.313 0.291 -0.464

**Cc1ccc(CC(=O)CC=O)cc1**

Energy above the relaxed shape: 1.607 eV

25
positions, forces
C 3.266 -0.743 -1.540 6.071 -3.154 -5.326
C 2.094 -0.208 -1.035 -0.452 0.964 1.420
C 2.214 0.451 0.159 -4.737 0.811 1.363
C 0.988 0.956 0.748 1.659 -1.494 -3.820
C -0.229 0.943 0.052 1.324 0.140 0.938
C -1.431 1.569 0.702 -1.182 -2.371 -1.191
C -2.011 0.692 1.854 2.011 -1.632 -3.457
O -2.395 1.115 2.875 -1.110 1.255 2.506
C -1.981 -0.862 1.597 -3.557 2.528 0.482
C -2.868 -1.271 0.399 0.945 -1.982 2.935
O -3.476 -0.583 -0.334 -0.918 1.583 -1.547
C -0.215 0.358 -1.195 0.684 -0.584 0.340
C 0.920 -0.254 -1.714 -1.556 -0.142 -1.257
H 3.878 -0.028 -2.247 -1.087 -0.714 1.533
H 3.169 -1.598 -2.343 -0.498 1.283 1.525
H 4.056 -1.192 -0.880 -1.056 0.772 0.003
H 3.085 0.461 0.724 1.466 0.112 0.660
H 1.060 1.452 1.615 0.127 1.604 3.291
H -1.181 2.521 1.022 0.208 1.840 0.946
H -2.215 1.638 -0.082 0.195 0.048 0.596
H -2.376 -1.261 2.556 0.315 -0.330 -0.846
H -1.057 -1.207 1.339 2.774 -0.929 -0.234
H -2.953 -2.378 0.387 0.008 -0.004 -0.470
H -1.117 0.275 -1.695 -1.607 -0.025 -1.171
H 0.880 -0.774 -2.693 -0.028 0.419 0.781

**CC#CCNC(C)=O**

Energy above the relaxed shape: 0.293 eV

17
positions, forces
C -3.849 0.278 0.392 -0.075 -0.787 -1.657
C -2.506 -0.187 0.063 2.314 -0.755 -0.269
C -1.367 -0.603 -0.159 -2.382 1.066 0.558
C -0.009 -1.036 -0.434 0.063 1.240 -0.877
N 0.976 -0.010 -0.058 -2.535 -0.259 0.179
C 2.253 -0.243 -0.275 2.121 2.170 1.240
C 3.208 0.904 0.179 -0.939 -1.842 -1.361
O 2.683 -1.260 -0.735 0.424 -1.630 -0.875
H -4.370 -0.467 0.952 -0.342 -0.474 0.421
H -4.424 0.454 -0.534 0.221 -0.026 0.372
H -3.831 1.170 0.942 0.110 1.212 0.757
H 0.196 -1.950 0.044 0.393 -1.095 0.804
H 0.098 -1.230 -1.498 0.019 -0.033 -0.162
H 0.627 0.847 0.335 0.216 -0.098 -0.066
H 2.679 1.719 0.546 -0.907 1.598 0.480
H 3.787 1.160 -0.685 0.439 0.264 -0.272
H 3.822 0.540 0.954 0.857 -0.552 0.726

**O=C(O)/C=N\C(=O)Cc1ccc(F)cc1**

Energy above the relaxed shape: 4.585 eV

23
positions, forces
O 0.653 -2.194 -0.671 2.684 -0.738 0.270
C -0.449 -2.315 -1.028 -0.296 -1.972 -6.355
O -0.955 -2.804 -2.343 5.476 -0.514 1.736
C -1.521 -1.753 -0.437 -7.898 1.461 -1.382
N -1.567 -1.363 0.701 1.995 0.652 8.180
C -0.449 -1.634 1.666 2.445 1.816 0.738
O -0.134 -2.605 2.302 -2.011 -0.975 -0.999
C 0.552 -0.399 2.067 -3.173 -0.796 -7.348
C 0.409 0.572 0.904 -0.682 4.795 -1.248
C 1.328 0.789 -0.204 3.388 -9.105 6.337
C 1.369 1.677 -1.118 -1.175 4.374 -3.032
C 0.340 2.640 -0.975 2.550 1.179 -6.176
F 0.267 3.549 -2.116 0.029 -1.280 2.486
C -0.601 2.636 -0.074 -2.287 0.820 2.392
C -0.564 1.652 0.903 0.599 -2.710 2.402
H -0.007 -3.113 -2.696 -3.119 0.664 0.384
H -2.607 -1.559 -0.815 2.393 -0.796 -1.105
H 0.137 -0.031 2.887 -0.898 1.586 3.846
H 1.488 -0.806 1.984 2.142 -1.057 0.844
H 2.256 -0.089 -0.107 -2.473 2.545 -0.762
H 2.095 1.717 -1.922 -0.191 0.118 0.226
H -1.323 3.439 0.022 0.032 -0.152 -0.332
H -1.254 1.695 1.786 0.473 0.088 -1.103

**C=C/C=C(\CC(C)=O)C(=O)S**

Energy above the relaxed shape: 1.008 eV

21
positions, forces
C 2.039 -0.990 -2.581 -0.019 0.015 0.007
C 1.022 -0.479 -1.873 0.006 0.015 -0.004
C 0.579 -1.085 -0.634 -0.015 -0.008 0.017
C -0.450 -0.647 0.122 0.002 0.015 -0.012
C -1.292 0.548 -0.246 -0.139 -0.217 -0.742
C -0.548 1.847 0.027 -1.051 -1.753 -1.409
C -0.447 2.029 1.457 4.163 6.668 0.059
O -0.145 2.535 -0.886 0.118 0.206 0.683
C -0.795 -1.309 1.404 -0.008 -0.004 -0.011
O -1.651 -0.883 2.144 -0.007 -0.017 0.004
S 0.130 -2.787 1.820 0.010 -0.008 -0.014
H 2.560 -1.878 -2.248 0.009 -0.011 0.001
H 2.368 -0.530 -3.500 0.008 -0.003 -0.008
H 0.527 0.422 -2.211 -0.001 -0.012 -0.002
H 1.138 -1.956 -0.310 0.009 -0.009 0.003
H -1.548 0.526 -1.303 -0.057 -0.122 -0.049
H -2.203 0.525 0.349 0.014 0.020 -0.005
H 0.188 1.405 1.986 0.678 -1.791 0.793
H -1.296 2.329 1.967 -1.949 -0.167 0.774
H 0.242 3.131 1.537 -1.767 -2.824 -0.093
H -0.534 -2.934 2.970 -0.005 0.005 0.010

**CC#CC(=O)CC(=O)c1ccc(C(F)(F)F)cc1**

Energy above the relaxed shape: 0.587 eV

27
positions, forces
C 2.463 2.505 -3.395 -2.016 -0.444 -0.131
C 2.475 1.999 -2.036 -0.085 -0.550 0.740
C 2.504 1.520 -0.919 -0.305 0.475 0.151
C 2.407 1.097 0.480 3.552 -3.041 -1.961
O 3.142 0.168 0.874 -1.230 1.490 -0.365
C 1.456 1.738 1.306 -3.117 0.332 2.700
C 0.009 1.614 0.791 -1.269 1.375 -1.282
O -0.618 2.589 0.336 1.538 -1.494 1.064
C -0.659 0.279 0.784 1.023 -0.582 0.523
C -1.920 0.186 0.252 -1.296 -1.711 -0.086
C -2.597 -1.068 0.219 0.638 1.988 -0.289
C -1.961 -2.173 0.696 -0.043 -1.953 0.563
C -2.660 -3.532 0.605 -0.218 0.610 1.990
F -3.978 -3.429 0.901 0.500 0.061 -0.135
F -2.137 -4.405 1.508 -0.236 0.439 -0.567
F -2.575 -4.077 -0.571 0.206 -0.485 -1.180
C -0.698 -2.120 1.281 0.308 2.260 -0.798
C -0.028 -0.885 1.292 -0.971 0.076 -0.112
H 3.438 2.767 -3.667 1.354 0.842 -0.457
H 2.166 1.710 -4.105 -0.041 0.337 0.463
H 1.728 3.341 -3.476 0.820 -0.543 -0.077
H 1.463 1.337 2.349 0.245 0.055 -0.839
H 1.612 2.779 1.389 0.372 1.205 -0.164
H -2.424 1.038 -0.129 -0.149 0.655 -0.200
H -3.589 -1.124 -0.188 -0.204 -0.062 -0.102
H -0.190 -2.954 1.657 0.317 -1.172 0.433
H 0.954 -0.799 1.715 0.307 -0.162 0.118

**CS(=O)(=O)OCCc1ccc(F)cc1**

Energy above the relaxed shape: 11.890 eV

25
positions, forces
C 1.053 1.800 -1.131 0.229 -7.032 4.189
S 2.663 0.669 -0.399 9.413 22.533 -14.334
O 3.217 1.540 0.625 0.086 -1.474 -0.130
O 3.456 0.457 -1.797 -2.434 0.363 5.721
O 2.193 -0.459 -0.024 -8.273 -20.514 8.144
C 1.537 -0.676 1.424 2.407 5.574 -0.017
C 0.293 -1.364 1.326 5.768 -8.609 4.200
C -0.676 -0.932 0.542 -4.826 6.006 7.477
C -0.893 -1.244 -0.592 -1.422 -7.525 -19.348
C -1.881 -0.812 -1.667 -1.841 1.591 3.332
C -2.814 0.040 -1.040 10.849 -3.677 8.868
F -3.625 0.622 -1.586 -11.415 6.719 -8.799
C -2.679 0.653 0.362 6.780 -8.614 -0.943
C -1.645 -0.103 1.148 -2.493 4.790 0.403
H 1.544 2.550 -1.611 0.867 2.137 -1.162
H 0.641 1.844 -0.051 -0.075 0.898 -2.286
H 0.690 0.849 -1.685 -0.048 2.361 0.413
H 1.379 0.464 1.597 -0.088 -1.868 0.256
H 2.412 -0.876 2.085 -0.996 -0.842 -0.730
H 0.541 -2.501 1.081 -0.121 1.908 -0.187
H 0.017 -1.641 2.341 -0.307 0.833 0.526
H -0.345 -2.192 -1.243 -0.388 2.610 2.540
H -2.187 -0.970 -2.788 1.623 -0.535 2.327
H -3.233 1.334 0.825 -2.658 2.644 1.267
H -1.434 0.175 2.246 -0.637 -0.281 -1.729